**Electron affinities of radicals, computed (gas phase, 298.15 K, from a machine-learned potential, ±0.4 kcal/mol)**

{"radical": "CO[CH]C(=O)CBr", "anion": "CO[CH-]C(=O)CBr", "electron_affinity_kcal_per_mol": 43.4}
{"radical": "COCC(=O)[CH]Br", "anion": "COCC(=O)[CH-]Br", "electron_affinity_kcal_per_mol": 50.2}
{"radical": "[CH2]C(=O)C1C=C(C#N)C1", "anion": "[CH2-]C(=O)C1C=C(C#N)C1", "electron_affinity_kcal_per_mol": 55.3}
{"radical": "CC(=O)[C]1C=C(C#N)C1", "anion": "CC(=O)[C-]1C=C(C#N)C1", "electron_affinity_kcal_per_mol": 55.9}
{"radical": "OB(O)C1C=C1[S]", "anion": "OB(O)C1C=C1[S-]", "electron_affinity_kcal_per_mol": 61.2}
{"radical": "[O]B(O)C1C=C1S", "anion": "[O-]B(O)C1C=C1S", "electron_affinity_kcal_per_mol": 67.9}